Deprotonation enthalpies (computed, isolated molecules, 298.15 K, ±2 kJ/mol)

**O=[N+]([O-])CC(CO)C(F)F**

| ion formed | atom | deprotonation enthalpy (kJ/mol) |
| --- | --- | --- |
| O=[N+]([O-])[CH-]C(CO)C(F)F | C | 1423 |
| O=[N+]([O-])CC(C[O-])C(F)F | O | 1483 |

**CCC1NC(=O)NC1=O**

| ion formed | atom | deprotonation enthalpy (kJ/mol) |
| --- | --- | --- |
| CCC1NC(=O)[N-]C1=O | N | 1430 |
| CCC1[N-]C(=O)NC1=O | N | 1450 |
| CC[c-]1[nH]c(=O)[nH]c1=O | C | 1505 |

**CC(=O)NCCC(C)C(F)(F)F**

| ion formed | atom | deprotonation enthalpy (kJ/mol) |
| --- | --- | --- |
| CC(=O)[N-]CCC(C)C(F)(F)F | N | 1470 |
| [CH2-]C(=O)NCCC(C)C(F)(F)F | C | 1544 |

**CC(=O)C1CCCS1**

| ion formed | atom | deprotonation enthalpy (kJ/mol) |
| --- | --- | --- |
| CC(=O)[C-]1CCCS1 | C | 1516 |
| [CH2-]C(=O)C1CCCS1 | C | 1522 |

**O=[N+]([O-])CCO**

| ion formed | atom | deprotonation enthalpy (kJ/mol) |
| --- | --- | --- |
| O=[N+]([O-])[CH-]CO | C | 1454 |
| O=[N+]([O-])CC[O-] | O | 1509 |

**OCn1nnc(O)n1**

| ion formed | atom | deprotonation enthalpy (kJ/mol) |
| --- | --- | --- |
| [O-]c1nnn(CO)n1 | O | 1403 |